# Reaction energies (calculated, gas phase, 298.15 K, from a machine-learned potential, ±0.8 kcal/mol)

{"reaction": "O=Cc1ccc(C(F)(F)F)nc1 + OO (hydrogen peroxide) ⇌ O=C(O)c1ccc(C(F)(F)F)nc1 + O (water)", "type": "oxidation of the C(=O)-H group with hydrogen peroxide", "delta_h_kcal_per_mol": -87.5, "delta_g_kcal_per_mol": -86.1}